## Vibrations, calculated (gas phase, harmonic)

### CS/C=C/[C@H](O)[C@@H]1CO1, C6H10O2S

Frequencies (harmonic, cm-1): 32, 58, 96, 123, 150, 201, 234, 285, 303, 317, 442, 478, 607, 673, 740, 774, 817, 862, 898, 916, 968, 981, 1000, 1006, 1041, 1103, 1158, 1168, 1175, 1228, 1271, 1295, 1321, 1323, 1360, 1424, 1446, 1478, 1492, 1528, 1673, 3039, 3050, 3126, 3141, 3142, 3151, 3152, 3169, 3226, 3756
Zero-point energy: 4.178 eV
Entropy at 298.15 K (vibrations below 60 cm^-1 counted as 60): 425.2 J/(mol K)
Rotational constants (GHz): 3.860, 0.550, 0.528

### CS/C=C\[C@H](O)[C@@H]1CO1, C6H10O2S

Frequencies (harmonic, cm-1): 40, 52, 79, 140, 155, 175, 239, 284, 292, 396, 467, 490, 513, 628, 712, 739, 776, 847, 875, 949, 956, 978, 998, 1051, 1090, 1102, 1142, 1162, 1183, 1200, 1268, 1282, 1321, 1345, 1363, 1426, 1456, 1478, 1491, 1533, 1659, 3000, 3051, 3118, 3143, 3143, 3154, 3162, 3187, 3216, 3816
Zero-point energy: 4.173 eV
Entropy at 298.15 K (vibrations below 60 cm^-1 counted as 60): 425.9 J/(mol K)
Rotational constants (GHz): 2.416, 0.789, 0.644

### CSCOC(=O)NCC=O, C5H9NO3S

Frequencies (harmonic, cm-1): 16, 27, 61, 86, 109, 153, 157, 206, 212, 249, 283, 338, 471, 491, 676, 726, 729, 760, 792, 852, 901, 918, 980, 995, 1032, 1085, 1097, 1211, 1244, 1254, 1262, 1337, 1362, 1392, 1413, 1475, 1486, 1493, 1494, 1555, 1775, 1792, 2973, 3023, 3050, 3050, 3072, 3136, 3142, 3155, 3638
Zero-point energy: 3.979 eV
Entropy at 298.15 K (vibrations below 60 cm^-1 counted as 60): 461.3 J/(mol K)
Rotational constants (GHz): 2.581, 0.434, 0.389

### CN(c1ccccc1)c1ccsc1, C11H11NS

Frequencies (harmonic, cm-1): 45, 54, 95, 128, 227, 235, 271, 315, 332, 417, 422, 460, 502, 554, 603, 625, 657, 666, 674, 712, 772, 780, 799, 850, 858, 895, 899, 924, 962, 986, 1001, 1017, 1047, 1089, 1101, 1112, 1149, 1157, 1172, 1195, 1219, 1287, 1324, 1334, 1357, 1432, 1457, 1470, 1490, 1498, 1517, 1536, 1596, 1631, 1649, 2982, 3090, 3152, 3180, 3186, 3196, 3201, 3210, 3223, 3255, 3265
Zero-point energy: 5.238 eV
Entropy at 298.15 K (vibrations below 60 cm^-1 counted as 60): 439.1 J/(mol K)
Rotational constants (GHz): 1.753, 0.409, 0.358